**Conformers (calculated, isolated molecules, atoms numbered as in the SMILES, hydrogens last, from a machine-learned potential, ±0.1 kcal/mol)**

C#C[C@]1(CC)C[C@H](NC)[C@H](C)[C@@H]1SC:

conformer: shape | energy above the lowest (kcal/mol)
1: C2-C3-C4-C5 -53°; C6-C7-N8-C9 178°; C10-C12-S13-C14 72° | 0.00
2: C2-C3-C4-C5 64°; C6-C7-N8-C9 173°; C10-C12-S13-C14 66° | 0.75
3: C2-C3-C4-C5 -178°; C6-C7-N8-C9 178°; C10-C12-S13-C14 72° | 1.02
4: C2-C3-C4-C5 -52°; C6-C7-N8-C9 172°; C10-C12-S13-C14 171° | 1.28
5: C2-C3-C4-C5 -52°; C6-C7-N8-C9 69°; C10-C12-S13-C14 171° | 1.88

C#C[C@]1(CC)C[C@H](NC)[C@@H](C)[C@@H]1SC:

1: C2-C3-C4-C5 -62°; C6-C7-N8-C9 68°; C10-C12-S13-C14 102° | 0.00
2: C2-C3-C4-C5 -61°; C6-C7-N8-C9 -179°; C10-C12-S13-C14 -38° | 0.08
3: C2-C3-C4-C5 -61°; C6-C7-N8-C9 -179°; C10-C12-S13-C14 107° | 0.42
4: C2-C3-C4-C5 -58°; C6-C7-N8-C9 70°; C10-C12-S13-C14 100° | 1.11
5: C2-C3-C4-C5 -61°; C6-C7-N8-C9 175°; C10-C12-S13-C14 -38° | 1.28

C#C[C@]1(C[C@H]2CC[C@H]3CCO[C@@H]3CC2)CN[C@H](/C=N/O)C[C@@H]1C=C:

1: C2-C3-C4-C5 -79°; C3-C4-C5-C6 58°; N16-C17-C18-N19 119°; C18-N19-O20-H48 180°; C21-C22-C23-C24 115°; C2 on C3 axial; C4 on C3 equatorial; C18 on C17 equatorial; C23 on C22 equatorial | 0.00
2: C2-C3-C4-C5 -58°; C3-C4-C5-C6 139°; N16-C17-C18-N19 122°; C18-N19-O20-H48 180°; C21-C22-C23-C24 -108°; C2 on C3 axial; C4 on C3 equatorial; C18 on C17 equatorial; C23 on C22 equatorial | 3.59
3: C2-C3-C4-C5 -76°; C3-C4-C5-C6 64°; N16-C17-C18-N19 121°; C18-N19-O20-H48 -180°; C21-C22-C23-C24 -11°; C2 on C3 axial; C4 on C3 equatorial; C18 on C17 equatorial; C23 on C22 equatorial | 3.69
4: C2-C3-C4-C5 32°; C3-C4-C5-C6 144°; N16-C17-C18-N19 121°; C18-N19-O20-H48 -180°; C21-C22-C23-C24 -12°; C2 on C3 axial; C4 on C3 equatorial; C18 on C17 equatorial; C23 on C22 equatorial | 4.38
5: C2-C3-C4-C5 -165°; C3-C4-C5-C6 167°; N16-C17-C18-N19 119°; C18-N19-O20-H48 180°; C21-C22-C23-C24 -108°; C2 on C3 axial; C4 on C3 equatorial; C18 on C17 equatorial; C23 on C22 equatorial | 5.19

C#C[C@]1(C[C@H]2CC[C@@H]3CCO[C@@H]3CC2)CN[C@H](/C=N/O)C[C@@H]1C=C:

1: C2-C3-C4-C5 -56°; C3-C4-C5-C6 121°; N16-C17-C18-N19 128°; C18-N19-O20-H48 179°; C21-C22-C23-C24 114°; C2 on C3 axial; C4 on C3 equatorial; C18 on C17 equatorial; C23 on C22 equatorial | 0.00
2: C2-C3-C4-C5 74°; C3-C4-C5-C6 172°; N16-C17-C18-N19 -17°; C18-N19-O20-H48 -178°; C21-C22-C23-C24 104°; C2 on C3 axial; C4 on C3 equatorial; C18 on C17 equatorial; C23 on C22 equatorial | 1.88
3: C2-C3-C4-C5 -75°; C3-C4-C5-C6 -80°; N16-C17-C18-N19 -128°; C18-N19-O20-H48 -180°; C21-C22-C23-C24 -11°; C2 on C3 axial; C4 on C3 equatorial; C18 on C17 equatorial; C23 on C22 equatorial | 3.71
4: C2-C3-C4-C5 -161°; C3-C4-C5-C6 170°; N16-C17-C18-N19 -17°; C18-N19-O20-H48 -178°; C21-C22-C23-C24 -11°; C2 on C3 axial; C4 on C3 equatorial; C18 on C17 equatorial; C23 on C22 equatorial | 4.64
5: C2-C3-C4-C5 -75°; C3-C4-C5-C6 -81°; N16-C17-C18-N19 -17°; C18-N19-O20-H48 -178°; C21-C22-C23-C24 -13°; C2 on C3 axial; C4 on C3 equatorial; C18 on C17 equatorial; C23 on C22 equatorial | 4.69

C#CC1(CCC[C@H]2CC[C@H](OCC)C2)CCC1:

1: C2-C3-C4-C5 63°; C3-C4-C5-C6 177°; C4-C5-C6-C7 -178°; C5-C6-C7-C8 179°; C9-C10-O11-C12 82° | 0.00
2: C2-C3-C4-C5 -64°; C3-C4-C5-C6 -179°; C4-C5-C6-C7 178°; C5-C6-C7-C8 178°; C9-C10-O11-C12 83° | 0.08
3: C2-C3-C4-C5 -63°; C3-C4-C5-C6 -178°; C4-C5-C6-C7 -58°; C5-C6-C7-C8 -170°; C9-C10-O11-C12 74° | 0.16
4: C2-C3-C4-C5 -178°; C3-C4-C5-C6 -178°; C4-C5-C6-C7 -178°; C5-C6-C7-C8 179°; C9-C10-O11-C12 82° | 0.46
5: C2-C3-C4-C5 -63°; C3-C4-C5-C6 180°; C4-C5-C6-C7 83°; C5-C6-C7-C8 173°; C9-C10-O11-C12 170° | 0.59

C#C[C@]1(CCO)c2nsnc2C[C@@H](N(N)C(=O)O)[C@H]1C(C)C:

1: C2-C3-C4-C5 -50°; C3-C4-C5-O6 -91°; C4-C5-O6-H28 61°; C12-C13-N14-N15 24°; C13-N14-N15-H32 130°; hydrogen bond O6-H···N8 1.94 Å | 0.00
2: C2-C3-C4-C5 -65°; C3-C4-C5-O6 174°; C4-C5-O6-H28 -68°; C12-C13-N14-N15 44°; C13-N14-N15-H32 -105° | 2.12
3: C2-C3-C4-C5 -72°; C3-C4-C5-O6 176°; C4-C5-O6-H28 -69°; C12-C13-N14-N15 36°; C13-N14-N15-H32 133° | 2.53
4: C2-C3-C4-C5 43°; C3-C4-C5-O6 56°; C4-C5-O6-H28 68°; C12-C13-N14-N15 -151°; C13-N14-N15-H32 -55° | 3.23
5: C2-C3-C4-C5 55°; C3-C4-C5-O6 166°; C4-C5-O6-H28 173°; C12-C13-N14-N15 13°; C13-N14-N15-H32 123° | 3.61